Computed positions (bohr), molecules relaxed and distorted. Atoms in the order of the SMILES, hydrogens last

CC(=O)NC[C@H](C#N)C(C)(C)C

Relaxed:
28
positions
C 6.726 0.471 4.269
C 4.188 1.220 3.222
O 2.432 1.864 4.571
N 3.961 1.144 0.661
C 1.531 1.573 -0.508
C -0.206 -0.747 -0.277
C 1.048 -2.877 -1.534
N 2.106 -4.487 -2.567
C -2.930 -0.372 -1.279
C -4.403 -2.817 -0.845
C -4.195 1.755 0.212
C -2.929 0.259 -4.095
H 7.302 1.869 5.656
H 8.173 0.297 2.820
H 6.523 -1.335 5.234
H 5.337 0.319 -0.355
H 0.652 3.159 0.454
H 1.833 2.058 -2.482
H -0.327 -1.204 1.735
H -6.354 -2.582 -1.465
H -3.583 -4.386 -1.897
H -4.423 -3.318 1.154
H -6.189 1.856 -0.295
H -4.059 1.421 2.240
H -3.357 3.591 -0.195
H -4.868 0.415 -4.770
H -1.990 -1.210 -5.192
H -1.995 2.058 -4.475

0.0570 hartree higher:
28
positions
C 6.825 0.457 4.251
C 4.166 1.059 3.323
O 2.348 2.002 4.582
N 4.005 1.158 0.555
C 1.510 1.572 -0.469
C -0.050 -0.849 -0.265
C 1.115 -2.905 -1.539
N 2.088 -4.514 -2.553
C -2.856 -0.205 -1.288
C -4.464 -2.823 -0.973
C -4.199 1.717 0.292
C -3.038 0.356 -4.015
H 7.338 2.040 5.471
H 8.185 0.318 2.894
H 6.381 -1.304 5.310
H 5.407 0.351 -0.442
H 0.647 3.208 0.544
H 1.857 1.922 -2.441
H -0.410 -1.228 1.721
H -6.372 -2.581 -1.529
H -3.619 -4.326 -1.915
H -4.341 -3.286 1.139
H -6.146 1.795 -0.256
H -4.089 1.375 2.269
H -3.293 3.614 -0.218
H -4.895 0.391 -4.755
H -1.918 -1.097 -5.122
H -2.036 2.148 -4.553

COC(=O)[C@H](Cl)CCC(=O)O

Relaxed:
20
positions
C -5.287 -1.859 4.607
O -4.045 -1.285 2.268
C -1.528 -1.301 2.394
O -0.334 -1.662 4.293
C -0.369 -0.811 -0.181
Cl -0.579 -3.731 -1.903
C 2.351 0.051 0.041
C 3.594 0.606 -2.484
C 2.484 2.870 -3.794
O 0.812 4.189 -2.993
O 3.602 3.292 -6.040
H -7.290 -1.828 4.185
H -4.708 -3.713 5.274
H -4.816 -0.451 6.026
H -1.525 0.538 -1.207
H 3.415 -1.392 1.049
H 2.359 1.747 1.210
H 3.460 -0.999 -3.766
H 5.605 0.973 -2.231
H 2.795 4.767 -6.750

0.0674 hartree higher:
20
positions
C -5.245 -1.739 4.709
O -4.024 -1.317 2.159
C -1.670 -1.428 2.436
O -0.373 -1.632 4.334
C -0.591 -0.879 -0.185
Cl -0.484 -3.673 -1.975
C 2.376 0.152 -0.037
C 3.566 0.643 -2.472
C 2.452 2.780 -3.688
O 0.976 4.277 -2.925
O 3.608 3.388 -5.992
H -7.388 -1.829 4.231
H -4.595 -3.664 5.211
H -4.824 -0.485 5.997
H -1.522 0.599 -1.296
H 3.370 -1.444 1.180
H 2.282 1.657 1.215
H 3.518 -0.920 -3.881
H 5.572 1.105 -2.130
H 2.805 4.871 -6.909

O=[N+]([O-])C#CCc1ccc([N+](=O)[O-])cc1

Relaxed:
21
positions
O 6.265 -5.864 -3.731
N 6.174 -5.799 -1.422
O 6.818 -7.488 0.019
C 5.245 -3.583 -0.324
C 4.447 -1.688 0.638
C 3.421 0.610 1.777
C 0.712 1.046 0.983
C 0.172 2.425 -1.194
C -2.310 2.814 -1.946
C -4.227 1.792 -0.486
N -6.863 2.207 -1.256
O -8.519 1.304 0.073
O -7.229 3.432 -3.179
C -3.754 0.401 1.681
C -1.259 0.036 2.405
H 4.593 2.206 1.207
H 3.544 0.455 3.827
H 1.697 3.205 -2.310
H -2.774 3.886 -3.615
H -5.309 -0.358 2.757
H -0.847 -1.041 4.093

0.0361 hartree higher:
21
positions
O 6.265 -5.864 -3.731
N 6.174 -5.799 -1.422
O 6.818 -7.488 0.019
C 5.245 -3.583 -0.324
C 4.447 -1.688 0.638
C 3.421 0.610 1.777
C 0.712 1.046 0.983
C 0.172 2.425 -1.194
C -2.310 2.814 -1.946
C -4.227 1.792 -0.486
N -6.863 2.207 -1.256
O -8.519 1.304 0.073
O -7.186 3.285 -2.949
C -3.754 0.401 1.681
C -1.259 0.036 2.405
H 4.593 2.206 1.207
H 3.544 0.455 3.827
H 1.697 3.205 -2.310
H -2.774 3.886 -3.615
H -5.309 -0.358 2.757
H -0.847 -1.041 4.093

CC(C)c1ccc(Cl)s1

0.0211 hartree higher:
18
positions
C 3.974 0.827 -0.093
C 1.421 1.007 1.244
C 1.271 -0.394 3.877
C -0.697 0.107 -0.412
C -2.716 1.453 -1.289
C -4.391 0.021 -2.836
C -3.584 -2.407 -3.092
Cl -5.012 -4.770 -4.777
S -0.819 -2.980 -1.483
H 3.951 1.839 -1.884
H 5.461 1.619 1.092
H 4.449 -1.141 -0.478
H 1.021 2.998 1.627
H 1.901 -2.406 3.452
H -0.317 -0.277 4.738
H 2.957 0.362 4.976
H -2.998 3.425 -0.838
H -6.089 0.735 -3.707

Relaxed:
18
positions
C 3.974 0.827 -0.093
C 1.421 1.007 1.244
C 1.488 -0.411 3.759
C -0.697 0.107 -0.412
C -2.716 1.453 -1.289
C -4.391 0.021 -2.836
C -3.584 -2.407 -3.092
Cl -5.012 -4.770 -4.777
S -0.819 -2.980 -1.483
H 3.951 1.839 -1.884
H 5.461 1.619 1.092
H 4.449 -1.141 -0.478
H 1.021 2.998 1.627
H 1.901 -2.406 3.452
H -0.317 -0.277 4.738
H 2.957 0.362 4.976
H -2.998 3.425 -0.838
H -6.089 0.735 -3.707

C=CCCC(=O)CCCO

0.0575 hartree higher:
24
positions
C 2.850 -2.023 2.984
C 0.720 -3.612 3.552
C -1.216 -4.346 1.529
C -0.964 -3.044 -0.955
C -1.912 -0.309 -0.721
O -3.141 0.564 1.036
C -1.168 1.382 -3.064
C 0.972 3.002 -2.443
C 0.860 4.643 -0.124
O -1.536 5.764 0.138
H 4.183 -1.571 4.408
H 3.081 -1.241 1.186
H 0.653 -4.498 5.236
H -3.067 -3.956 2.510
H -1.047 -6.342 1.421
H 0.889 -3.257 -1.509
H -2.384 -3.855 -2.249
H -0.892 0.019 -4.747
H -2.786 2.550 -3.445
H 1.291 4.295 -3.981
H 3.004 1.861 -2.349
H 1.008 3.331 1.643
H 2.334 6.007 0.153
H -2.677 4.330 0.648

Relaxed:
24
positions
C 2.823 -2.043 3.007
C 0.895 -3.599 3.455
C -1.140 -4.333 1.621
C -1.009 -3.024 -0.924
C -1.861 -0.298 -0.870
O -3.084 0.549 0.883
C -1.157 1.351 -3.086
C 1.147 3.017 -2.488
C 0.852 4.515 -0.040
O -1.499 5.776 0.109
H 4.199 -1.635 4.459
H 3.095 -1.126 1.201
H 0.740 -4.447 5.312
H -2.971 -3.929 2.482
H -1.067 -6.378 1.347
H 0.877 -3.126 -1.755
H -2.260 -3.966 -2.278
H -0.765 0.194 -4.743
H -2.764 2.570 -3.496
H 1.398 4.318 -4.065
H 2.859 1.868 -2.366
H 1.102 3.270 1.589
H 2.312 5.961 0.052
H -2.719 4.513 0.595

CN(C)/C=N\CCF

Relaxed:
19
positions
C 1.581 1.980 -2.258
N 2.170 0.999 0.238
C 4.702 1.681 1.038
C 1.370 -1.387 0.960
N -0.786 -2.440 0.748
C -2.942 -1.051 -0.206
C -5.273 -2.228 0.953
F -7.405 -0.960 0.092
H -0.277 1.391 -2.875
H 2.970 1.325 -3.647
H 1.631 4.037 -2.215
H 4.858 3.732 1.115
H 6.150 0.970 -0.262
H 5.068 0.945 2.919
H 2.814 -2.465 1.952
H -3.096 -1.204 -2.261
H -2.873 0.958 0.287
H -5.224 -2.079 3.004
H -5.435 -4.206 0.414

0.3439 hartree higher:
19
positions
C 1.219 2.047 -2.117
N 2.368 0.999 0.235
C 4.298 1.642 0.850
C 1.153 -1.597 0.712
N -0.782 -2.614 0.570
C -3.249 -0.916 -0.097
C -5.327 -2.229 0.739
F -7.122 -0.839 0.035
H -0.325 1.714 -2.942
H 2.929 1.612 -3.564
H 1.559 3.895 -2.330
H 4.564 4.083 1.344
H 6.242 0.885 -0.543
H 4.541 1.097 2.596
H 2.741 -2.578 2.068
H -3.484 -0.855 -2.526
H -2.750 1.270 0.375
H -5.589 -2.440 3.034
H -5.716 -4.262 0.357

O=Cc1ccn[nH]1

0.1347 hartree higher:
11
positions
O -3.738 -0.553 -3.487
C -2.931 -0.993 -1.232
C -0.698 -0.072 -0.347
C 0.626 -0.726 1.704
C 2.939 0.620 1.926
N 3.012 1.678 -0.303
N 0.775 1.014 -1.792
H -3.781 -2.346 0.210
H 0.224 -1.772 3.756
H 4.235 0.519 3.013
H 0.643 1.979 -3.268

Relaxed:
11
positions
O -3.803 -0.427 -3.449
C -3.097 -1.036 -1.355
C -0.683 -0.227 -0.304
C 0.477 -0.689 1.992
C 2.776 0.629 1.847
N 3.026 1.816 -0.365
N 0.914 1.270 -1.624
H -4.255 -2.245 -0.122
H -0.241 -1.810 3.526
H 4.256 0.772 3.232
H 0.625 1.944 -3.376